Relaxed molecules, computed positions (Å). Atoms in the order of the SMILES, hydrogens last

atom x y z
O1 0.058 0.216 2.795
C2 1.270 -0.124 2.128
C3 1.113 0.265 0.676
C4 0.014 -0.509 -0.021
F5 0.359 -1.869 0.015
C6 -0.188 -0.096 -1.440
C7 -1.172 1.008 -1.714
C8 -1.496 -0.406 -2.104
H9 0.093 -0.132 3.686
H10 2.113 0.416 2.566
H11 1.464 -1.195 2.205
H12 2.053 0.092 0.148
H13 0.879 1.329 0.611
H14 -0.921 -0.416 0.534
H15 0.701 -0.127 -2.057
H16 -1.695 1.428 -0.866
H17 -0.933 1.711 -2.495
H18 -2.231 -0.933 -1.514
H19 -1.482 -0.660 -3.152

Bonds of each atom but hydrogen, with their lengths:
O1: C2 1.425, H9 0.957
C2: O1 1.425, C3 1.511, H10 1.093, H11 1.091
C3: C2 1.511, C4 1.514, H12 1.092, H13 1.091
C4: C3 1.514, F5 1.404, C6 1.492, H14 1.091
F5: C4 1.404
C6: C4 1.492, C7 1.504, C8 1.499, H15 1.083
C7: C6 1.504, C8 1.502, H16 1.081, H17 1.078
C8: C6 1.499, C7 1.502, H18 1.080, H19 1.078

SMILES: OCC[C@H](F)C1CC1

atom x y z
Si1 -1.160 -0.968 2.434
C2 0.590 -0.729 1.763
C3 0.798 0.717 1.434
C4 0.848 1.181 0.183
C5 0.713 0.303 -1.029
C6 -0.608 0.564 -1.720
C7 -0.722 1.541 -2.800
O8 -0.694 0.136 -3.079
C9 0.839 -1.153 -0.680
C10 0.787 -1.613 0.571
H11 -2.127 -0.568 1.395
H12 -1.375 -2.386 2.789
H13 -1.357 -0.133 3.638
H14 1.267 -1.028 2.570
H15 0.896 1.406 2.264
H16 0.985 2.242 0.012
H17 1.488 0.565 -1.757
H18 -1.490 0.340 -1.129
H19 -1.672 2.024 -2.992
H20 0.162 2.083 -3.112
H21 0.959 -1.842 -1.506
H22 0.871 -2.678 0.752

Bonds of each atom but hydrogen, with their lengths:
Si1: C2 1.889, H11 1.475, H12 1.477, H13 1.478
C2: Si1 1.889, C3 1.497, C10 1.497, H14 1.095
C3: C2 1.497, C4 1.335, H15 1.083
C4: C3 1.335, C5 1.503, H16 1.083
C5: C4 1.503, C6 1.513, C9 1.503, H17 1.095
C6: C5 1.513, C7 1.461, O8 1.427, H18 1.085
C7: C6 1.461, O8 1.433, H19 1.083, H20 1.083
O8: C6 1.427, C7 1.433
C9: C5 1.503, C10 1.334, H21 1.082
C10: C2 1.497, C9 1.334, H22 1.084

Double bonds: C3=C4, C9=C10

SMILES: [SiH3][C@@H]1C=C[C@H]([C@H]2CO2)C=C1